# Electron affinities of radicals, calculated (isolated molecules, 298.15 K, from a machine-learned potential, ±0.6 kcal/mol)

radical: anion, electron affinity (kcal/mol)
CCOCOc1nnn(P(C)C)c1C[S]: CCOCOc1nnn(P(C)C)c1C[S-], 60.7